Computed forces (±9 meV/Å), one bond to hydrogen stretched or pressed. Atoms in the order of the SMILES, hydrogens last

| molecule | bond | relaxed length (Å) | length (Å) | force on H, away from its neighbour (meV/Å) | energy above the relaxed shape (meV) |
| --- | --- | --- | --- | --- | --- |
| C=C([SiH3])CO/C=C\Br | C6–H16 | 1.084 | 1.301 | -4083 | 543 |